# Computed geometry (gas phase, Å, at the energy minimum)

29
C12H12ClNO3
C 3.0911 -2.5067 -2.9015
C 1.8214 -1.3759 0.4848
C -1.7456 1.5265 3.0085
O -2.2802 1.2821 4.0615
C -2.3941 1.1986 1.6792
H 0.6672 -1.2768 -3.1316
H 2.5169 -2.6591 -3.8128
C -1.2386 1.7413 -0.3627
C 0.6312 -0.7810 0.0762
N 0.2274 -0.7471 -1.1965
H -3.2424 0.5526 1.8919
H -2.4131 3.3851 1.5363
H 3.9210 -1.8398 -3.1356
H 3.5119 -3.4630 -2.5959
C -0.2635 -0.1512 1.0961
C 1.0197 -1.3114 -2.1076
C -1.4923 0.5780 0.5941
C 2.6322 -1.9510 -0.4786
H 2.0804 -1.3744 1.5329
H -0.8077 2.1016 2.9595
H -3.9276 2.6349 0.9932
H -2.0713 -0.1439 0.0136
O -2.3798 2.5005 -0.3267
C 2.2379 -1.9236 -1.8154
H 3.5660 -2.4212 -0.1994
Cl 0.2096 2.7006 0.2114
O -0.0211 -0.2577 2.2789
H -1.0074 1.4588 -1.3794
C -2.8491 2.5233 1.0254
SMILES: Cc1ccc(C(=O)[C@H]2[C@@H](C=O)CO[C@H]2Cl)nc1

29
C12H12ClNO3
H 2.3162 -0.9213 -1.2765
H 2.8069 -1.6276 4.1507
H 3.9636 -2.3253 3.0132
H -2.8671 2.1995 -1.3444
C -2.3089 -0.2072 -0.0450
O -2.8080 -0.7991 -1.1770
C 2.5214 -1.0177 2.1127
O 0.2260 0.1622 -2.1377
C 2.9036 -1.2107 0.7873
H -1.2047 1.6356 0.2495
Cl -3.6337 0.5336 0.9678
N 0.4704 0.0097 1.3723
O -1.7313 2.0277 -3.9930
H -4.0658 0.4281 -2.2680
C -1.3828 0.9063 -0.5353
H -0.5579 2.7140 -2.5140
H 0.9442 -0.2421 3.3533
C -3.0035 0.2098 -2.1862
C -2.1931 1.4284 -1.7265
H -1.8537 -0.9535 0.5933
C 1.2880 -0.4035 2.3384
C 2.0667 -0.7904 -0.2341
C 0.8624 -0.1835 0.1086
H 4.1099 -0.6404 3.4983
C -1.4109 2.0903 -2.8327
C 3.3967 -1.4294 3.2583
H 3.8466 -1.6902 0.5600
C -0.0655 0.2841 -0.9659
H -2.6358 -0.1875 -3.1275
SMILES: Cc1ccc(C(=O)[C@H]2[C@@H](C=O)CO[C@@H]2Cl)nc1

29
C12H12ClNO3
H -1.1254 0.6435 -1.3586
H -0.7584 1.2382 5.0455
C -1.0150 0.4659 -3.9789
C -0.7223 0.1615 4.8949
H -1.6762 -0.2542 5.2203
C -0.4629 -0.1731 3.4565
O 1.9846 0.7954 -2.2602
C 0.2195 -1.6879 1.7229
H -1.0644 1.7495 2.7036
H 0.0543 -0.2502 5.5369
C 1.4427 0.1317 -3.4176
H 1.2942 1.4892 -0.4970
H 2.0571 -0.7462 -3.5901
H -0.1911 -1.2835 -3.1523
O -0.7825 0.7814 -5.1177
C -0.0620 -0.6828 0.8022
H 1.4873 0.7958 -4.2791
C 0.0126 -1.4237 3.0666
C -0.0126 -0.2087 -3.0703
O 0.5159 -2.0184 -1.0538
C -0.7040 0.7602 2.4477
N -0.5157 0.5250 1.1503
H 0.5908 -2.6390 1.3711
C 0.1374 -0.9366 -0.6589
H -2.0193 0.6207 -3.5436
C -0.1571 0.2152 -1.6102
H 0.2230 -2.1793 3.8123
Cl 0.3019 2.8448 -2.1449
C 0.9474 1.2655 -1.4975
SMILES: Cc1ccc(C(=O)[C@@H]2[C@@H](C=O)CO[C@H]2Cl)nc1

35
C12H15N5O2S
H 0.1581 4.9401 3.3344
C -0.1123 -0.1842 -2.2992
C -0.6838 -3.6692 -2.3291
C 0.5099 -1.4789 -2.8181
H 0.0712 0.6078 -3.0280
H -1.2561 4.1645 3.7356
H 0.8839 -0.5985 -0.5201
H 0.9013 -0.6472 1.5858
H -1.5797 -5.5103 -1.6628
C 0.2008 -2.6595 -1.9416
C 0.0078 1.2238 -0.2931
C 0.4298 1.3735 1.0480
O -0.2270 1.7407 4.2046
C -0.9130 -4.6912 -1.4370
H 2.2871 0.3180 1.0852
H -1.2000 -0.3052 -2.2145
N -0.8766 3.4158 1.2257
C -1.2625 3.2434 -0.0388
N -0.2523 4.1779 3.8570
H 0.1384 -1.6664 -3.8247
C -0.2485 -4.6298 -0.2135
C -0.0541 2.4867 1.7196
N 0.5818 -3.6473 0.1199
H 1.5911 -1.3513 -2.8749
C -0.8604 2.1821 -0.8298
N 0.8079 -2.6677 -0.7517
C 1.3488 0.3479 1.6424
S 0.4128 2.7546 3.4304
H -1.2157 2.1100 -1.8467
H -1.9313 3.9945 -0.4386
H -1.1615 -3.6375 -3.2981
H 1.5810 0.5500 2.6811
H -0.3797 -5.3916 0.5413
N 0.4743 0.1738 -1.0285
O 1.8286 2.9310 3.4776
SMILES: Cc1c(NCCc2cccnn2)ccnc1S(N)(=O)=O